**Computed enthalpies of isomers of C8H9NOS (gas phase, 298.15 K, ±0.02 eV)**

isomer: ΔH relative to the lowest isomer listed (eV)
CC(=O)Nc1ccc(S)cc1: 0.000
O=C1CC[C@@H](c2cccs2)N1: 0.124
CC(=O)c1c[nH]c2c1CCS2: 0.740
CO[C@@H]1Cc2cccnc2S1: 0.883
CC(=O)N1C[C@@H]1c1cccs1: 1.617
N=C(C[C@@H]1CO1)c1cccs1: 2.170